Electron affinities of radicals, calculated (gas phase, 298.15 K, ±0.02 eV)

radical: anion | electron affinity (eV)
[CH2]S(=O)(=O)n1ccnn1: [CH2-]S(=O)(=O)n1ccnn1 | 3.218
Clc1ccc(C2=CN=N[N]2)cc1: Clc1ccc(-c2cnn[n-]2)cc1 | 3.525
FC(F)(F)c1ccc(C2=CN=N[N]2)cc1: FC(F)(F)c1ccc(-c2cnn[n-]2)cc1 | 3.730